**Electron affinities of radicals (calculated, isolated molecules, 298.15 K, from a machine-learned potential, ±0.7 kcal/mol)**

| radical | anion | electron affinity (kcal/mol) |
| --- | --- | --- |
| O=S(=O)([N]C1CCCNCNC1)C1CC(F)NCO1 | O=S(=O)([N-]C1CCCNCNC1)C1CC(F)NCO1 | 74.4 |
| O=S(=O)(NC1CCC[N]CNC1)C1CC(F)NCO1 | O=S(=O)(NC1CCC[N-]CNC1)C1CC(F)NCO1 | 35.8 |
| O=S(=O)(NC1CCCNCNC1)[C]1CC(F)NCO1 | O=S(=O)(NC1CCCNCNC1)[C-]1CC(F)NCO1 | 41.9 |
| O=S(=O)([N]C1CCCO1)c1ccc2nnncc2c1 | O=S(=O)([N-]C1CCCO1)c1ccc2nnncc2c1 | 91.7 |
| O=S(=O)([N]C1CCCc2ccccc21)C1CCCC1 | O=S(=O)([N-]C1CCCc2ccccc21)C1CCCC1 | 70.8 |
| O=S(=O)(NC1CCCc2ccccc21)[C]1CCCC1 | O=S(=O)(NC1CCCc2ccccc21)[C-]1CCCC1 | 39.1 |
| O=S(=O)([N]C1CCN1)c1ccccc1 | O=S(=O)([N-]C1CCN1)c1ccccc1 | 76.0 |